**Calculated conformers (isolated molecules, atoms numbered as in the SMILES, hydrogens last, ±0.1 kcal/mol)**

C#C[C@H]1C[C@H](C(=O)O)CC[C@H]1C(=O)O:

| conformer | shape | ΔE (kcal/mol) |
| --- | --- | --- |
| 1 | C4-C5-C6-O7 -106°; C5-C6-O8-H20 -178°; C10-C11-C12-O13 0°; C11-C12-O14-H26 -179°; C2 on C3 axial; C6 on C5 equatorial; C12 on C11 equatorial | 0.00 |
| 2 | C4-C5-C6-O7 125°; C5-C6-O8-H20 -179°; C10-C11-C12-O13 0°; C11-C12-O14-H26 -179°; C2 on C3 axial; C6 on C5 equatorial; C12 on C11 equatorial | 0.76 |
| 3 | C4-C5-C6-O7 -74°; C5-C6-O8-H20 -178°; C10-C11-C12-O13 176°; C11-C12-O14-H26 -180°; C2 on C3 axial; C6 on C5 equatorial; C12 on C11 equatorial | 1.06 |
| 4 | C4-C5-C6-O7 -3°; C5-C6-O8-H20 -179°; C10-C11-C12-O13 77°; C11-C12-O14-H26 178°; C2 on C3 equatorial; C6 on C5 axial; C12 on C11 axial | 1.41 |
| 5 | C4-C5-C6-O7 -127°; C5-C6-O8-H20 179°; C10-C11-C12-O13 75°; C11-C12-O14-H26 178°; C2 on C3 equatorial; C6 on C5 axial; C12 on C11 axial | 1.62 |

C#C[C@H]1C[C@@H](C(=O)O)CC[C@@H]1C(=O)O:

| conformer | shape | ΔE (kcal/mol) |
| --- | --- | --- |
| 1 | C4-C5-C6-O7 108°; C5-C6-O8-H20 178°; C10-C11-C12-O13 -76°; C11-C12-O14-H26 -178°; C2 on C3 equatorial; C6 on C5 equatorial; C12 on C11 equatorial | 0.00 |
| 2 | C4-C5-C6-O7 107°; C5-C6-O8-H20 178°; C10-C11-C12-O13 104°; C11-C12-O14-H26 179°; C2 on C3 equatorial; C6 on C5 equatorial; C12 on C11 equatorial | 0.58 |
| 3 | C4-C5-C6-O7 16°; C5-C6-O8-H20 -178°; C10-C11-C12-O13 104°; C11-C12-O14-H26 179°; C2 on C3 equatorial; C6 on C5 equatorial; C12 on C11 equatorial | 0.64 |
| 4 | C4-C5-C6-O7 131°; C5-C6-O8-H20 -179°; C10-C11-C12-O13 -129°; C11-C12-O14-H26 178°; C2 on C3 axial; C6 on C5 axial; C12 on C11 axial | 0.81 |
| 5 | C4-C5-C6-O7 -117°; C5-C6-O8-H20 -180°; C10-C11-C12-O13 101°; C11-C12-O14-H26 179°; C2 on C3 equatorial; C6 on C5 equatorial; C12 on C11 equatorial | 1.28 |

N#C[C@](N)(O)Cc1ccc([N+](=O)[O-])cc1:

| conformer | shape | ΔE (kcal/mol) |
| --- | --- | --- |
| 1 | C2-C3-N4-H16 -179°; C2-C3-O5-H18 -64°; C2-C3-C6-C7 64°; C3-C6-C7-C8 -88°; C9-C10-N11-O12 -3° | 0.00 |
| 2 | C2-C3-N4-H16 69°; C2-C3-O5-H18 164°; C2-C3-C6-C7 -66°; C3-C6-C7-C8 -94°; C9-C10-N11-O12 -178° | 0.23 |
| 3 | C2-C3-N4-H16 41°; C2-C3-O5-H18 78°; C2-C3-C6-C7 -174°; C3-C6-C7-C8 -79°; C9-C10-N11-O12 -179° | 0.60 |
| 4 | C2-C3-N4-H16 49°; C2-C3-O5-H18 73°; C2-C3-C6-C7 -65°; C3-C6-C7-C8 -96°; C9-C10-N11-O12 -179° | 0.73 |
| 5 | C2-C3-N4-H16 45°; C2-C3-O5-H18 73°; C2-C3-C6-C7 59°; C3-C6-C7-C8 -94°; C9-C10-N11-O12 -1° | 1.12 |

CC(=O)CCC(=O)Br:

| conformer | shape | ΔE (kcal/mol) |
| --- | --- | --- |
| 1 | C1-C2-C4-C5 -164°; C2-C4-C5-C6 68°; C4-C5-C6-O7 5° | 0.00 |
| 2 | C1-C2-C4-C5 179°; C2-C4-C5-C6 180°; C4-C5-C6-O7 0° | 0.79 |
| 3 | C1-C2-C4-C5 -179°; C2-C4-C5-C6 55°; C4-C5-C6-O7 -143° | 1.09 |

COC(=O)c1cc(S)ccc1Cc1ccccc1:

| conformer | shape | ΔE (kcal/mol) |
| --- | --- | --- |
| 1 | C1-O2-C3-O4 1°; O2-C3-C5-C6 -30°; C6-C7-S8-H23 -178°; C10-C11-C12-C13 110°; C11-C12-C13-C14 130° | 0.00 |
| 2 | C1-O2-C3-O4 5°; O2-C3-C5-C6 -148°; C6-C7-S8-H23 -177°; C10-C11-C12-C13 -119°; C11-C12-C13-C14 34° | 0.47 |
| 3 | C1-O2-C3-O4 -1°; O2-C3-C5-C6 -17°; C6-C7-S8-H23 -1°; C10-C11-C12-C13 11°; C11-C12-C13-C14 81° | 0.58 |
| 4 | C1-O2-C3-O4 0°; O2-C3-C5-C6 8°; C6-C7-S8-H23 175°; C10-C11-C12-C13 -4°; C11-C12-C13-C14 -90° | 0.61 |

COCO/C=C/[SiH3]:

| conformer | shape | ΔE (kcal/mol) |
| --- | --- | --- |
| 1 | C1-O2-C3-O4 -65°; O2-C3-O4-C5 -70°; C3-O4-C5-C6 6° | 0.00 |
| 2 | C1-O2-C3-O4 66°; O2-C3-O4-C5 67°; C3-O4-C5-C6 -176° | 0.38 |
| 3 | C1-O2-C3-O4 -69°; O2-C3-O4-C5 -179°; C3-O4-C5-C6 1° | 1.41 |
| 4 | C1-O2-C3-O4 -179°; O2-C3-O4-C5 -76°; C3-O4-C5-C6 7° | 3.12 |
| 5 | C1-O2-C3-O4 72°; O2-C3-O4-C5 -105°; C3-O4-C5-C6 3° | 3.13 |